# Enthalpies of homolysis, calculated (gas phase, 298.15 K, ±2 kJ/mol)

## CC(=CN(C)C)CO

| bond | radicals formed | enthalpy of homolysis (kJ/mol) |
| --- | --- | --- |
| O-H | CC(=CN(C)C)C[O] + hydrogen atom, [H] | 447 |
| C-H | CC(=[C]N(C)C)CO + hydrogen atom, [H] | 431 |
| C-C | methyl radical, [CH3] + CN(C)C=[C]CO | 414 |
| C-C | C[C]=CN(C)C + [CH2]O | 399 |
| C-N | [CH]=C(C)CO + C[N]C | 392 |
| C-H | [CH2]N(C)C=C(C)CO + hydrogen atom, [H] | 387 |
| C-H | [CH2]C(=CN(C)C)CO + hydrogen atom, [H] | 364 |
| C-O | [CH2]C(C)=CN(C)C + hydroxyl radical, [OH] | 333 |
| C-H | CC([CH]O)=CN(C)C + hydrogen atom, [H] | 324 |
| C-N | C[N]C=C(C)CO + methyl radical, [CH3] | 269 |

## CC(=O)CCS(=O)(=O)O

| bond | radicals formed | enthalpy of homolysis (kJ/mol) |
| --- | --- | --- |
| O-H | CC(=O)CCS([O])(=O)=O + hydrogen atom, [H] | 467 |
| C-H | CC(=O)C[CH]S(=O)(=O)O + hydrogen atom, [H] | 420 |
| C-H | [CH2]C(=O)CCS(=O)(=O)O + hydrogen atom, [H] | 404 |
| C-H | CC(=O)[CH]CS(=O)(=O)O + hydrogen atom, [H] | 390 |
| O-S | CC(=O)CC[S](=O)=O + hydroxyl radical, [OH] | 388 |
| C-C | [CH2]C(C)=O + [CH2]S(=O)(=O)O | 382 |
| C-C | methyl radical, [CH3] + O=[C]CCS(=O)(=O)O | 372 |
| C-C | acetyl radical, C[C]=O + [CH2]CS(=O)(=O)O | 366 |
| C-S | [CH2]CC(C)=O + O=[S](=O)O | 345 |

## CC(C)(CN)[N+](=O)[O-]

| bond | radicals formed | enthalpy of homolysis (kJ/mol) |
| --- | --- | --- |
| C-H | [CH2]C(C)(CN)[N+](=O)[O-] + hydrogen atom, [H] | 430 |
| N-H | CC(C)(C[NH])[N+](=O)[O-] + hydrogen atom, [H] | 421 |
| C-H | CC(C)([CH]N)[N+](=O)[O-] + hydrogen atom, [H] | 379 |
| C-N | [CH2]C(C)(C)[N+](=O)[O-] + amino radical, [NH2] | 368 |
| C-C | methyl radical, [CH3] + C[C](CN)[N+](=O)[O-] | 362 |
| C-C | C[C](C)[N+](=O)[O-] + [CH2]N | 324 |
| C-N | C[C](C)CN + O=[N+][O-] | 265 |

## O=CC1CC(=O)OC1=O

| bond | radicals formed | enthalpy of homolysis (kJ/mol) |
| --- | --- | --- |
| C-H | O=CC1[CH]C(=O)OC1=O + hydrogen atom, [H] | 404 |
| C-H | O=[C]C1CC(=O)OC1=O + hydrogen atom, [H] | 388 |
| C-H | O=C[C]1CC(=O)OC1=O + hydrogen atom, [H] | 371 |
| C-C | formyl radical, [CH]=O + O=C1[CH]CC(=O)O1 | 316 |

## CN(C)c1c[nH]nn1

| bond | radicals formed | enthalpy of homolysis (kJ/mol) |
| --- | --- | --- |
| C-H | CN(C)c1[c][nH]nn1 + hydrogen atom, [H] | 460 |
| C-N | C[N]C + [c]1c[nH]nn1 | 431 |
| C-H | [CH2]N(C)c1c[nH]nn1 + hydrogen atom, [H] | 384 |
| N-H | CN(C)C1=C[N]N=N1 + hydrogen atom, [H] | 363 |
| C-N | methyl radical, [CH3] + C[N]c1c[nH]nn1 | 296 |

## C=CC(N)C(=O)NCF

| bond | radicals formed | enthalpy of homolysis (kJ/mol) |
| --- | --- | --- |
| N-H | C=CC(N)C(=O)[N]CF + hydrogen atom, [H] | 466 |
| C-H | [CH]=CC(N)C(=O)NCF + hydrogen atom, [H] | 463 |
| C-H | C=[C]C(N)C(=O)NCF + hydrogen atom, [H] | 461 |
| C-F | [CH2]NC(=O)C(N)C=C + fluorine atom, [F] | 455 |
| C-N | C=CC(N)C([NH])=O + [CH2]F | 434 |
| N-H | C=CC([NH])C(=O)NCF + hydrogen atom, [H] | 424 |
| C-H | C=CC(N)C(=O)N[CH]F + hydrogen atom, [H] | 412 |
| C-N | C=CC(N)[C]=O + [NH]CF | 407 |
| C-C | vinyl radical, [CH]=C + N[CH]C(=O)NCF | 347 |
| C-H | C=C[C](N)C(=O)NCF + hydrogen atom, [H] | 316 |
| C-N | C=C[CH]C(=O)NCF + amino radical, [NH2] | 293 |
| C-C | C=C[CH]N + O=[C]NCF | 285 |

## COC(=O)C(C)CC#N

| bond | radicals formed | enthalpy of homolysis (kJ/mol) |
| --- | --- | --- |
| C-C | [CH2]C(C)C(=O)OC + [C]#N | 508 |
| C-H | [CH2]C(CC#N)C(=O)OC + hydrogen atom, [H] | 429 |
| C-O | methoxy radical, C[O] + CC([C]=O)CC#N | 422 |
| C-H | [CH2]OC(=O)C(C)CC#N + hydrogen atom, [H] | 417 |
| C-H | COC(=O)C(C)[CH]C#N + hydrogen atom, [H] | 393 |
| C-C | CO[C]=O + C[CH]CC#N | 389 |
| C-H | COC(=O)[C](C)CC#N + hydrogen atom, [H] | 386 |
| C-O | methyl radical, [CH3] + CC(CC#N)C([O])=O | 373 |
| C-C | COC(=O)[CH]CC#N + methyl radical, [CH3] | 358 |
| C-C | C[CH]C(=O)OC + [CH2]C#N | 317 |

## CCCNC(=O)NCO

| bond | radicals formed | enthalpy of homolysis (kJ/mol) |
| --- | --- | --- |
| O-H | CCCNC(=O)NC[O] + hydrogen atom, [H] | 451 |
| N-H | CCCNC(=O)[N]CO + hydrogen atom, [H] | 434 |
| N-H | CCC[N]C(=O)NCO + hydrogen atom, [H] | 432 |
| C-H | [CH2]CCNC(=O)NCO + hydrogen atom, [H] | 424 |
| C-H | C[CH]CNC(=O)NCO + hydrogen atom, [H] | 415 |
| C-H | CCCNC(=O)N[CH]O + hydrogen atom, [H] | 407 |
| C-N | CCC[NH] + O=[C]NCO | 402 |
| C-N | CCCN[C]=O + [NH]CO | 401 |
| C-O | [CH2]NC(=O)NCCC + hydroxyl radical, [OH] | 393 |
| C-N | CCCNC([NH])=O + [CH2]O | 391 |
| C-H | CC[CH]NC(=O)NCO + hydrogen atom, [H] | 390 |
| C-N | [CH2]CC + [NH]C(=O)NCO | 385 |
| C-C | methyl radical, [CH3] + [CH2]CNC(=O)NCO | 376 |
| C-C | ethyl radical, [CH2]C + [CH2]NC(=O)NCO | 346 |